# Computed conformers of CP(C)CNC(=O)[C@@H](N)[C@H]1CO1 (gas phase, atoms numbered as in the SMILES, hydrogens last, ±0.1 kcal/mol)

conformer: shape, ΔE (kcal/mol)
- 1: C1-P2-C4-N5 51°; P2-C4-N5-C6 99°; C4-N5-C6-O7 1°; N5-C6-C8-N9 -18°; C6-C8-N9-H23 -78°, 0.00
- 2: C1-P2-C4-N5 -73°; P2-C4-N5-C6 103°; C4-N5-C6-O7 4°; N5-C6-C8-N9 -19°; C6-C8-N9-H23 166°, 0.66
- 3: C1-P2-C4-N5 174°; P2-C4-N5-C6 -104°; C4-N5-C6-O7 -3°; N5-C6-C8-N9 -19°; C6-C8-N9-H23 -78°, 0.83
- 4: C1-P2-C4-N5 173°; P2-C4-N5-C6 -102°; C4-N5-C6-O7 -4°; N5-C6-C8-N9 19°; C6-C8-N9-H23 -168°, 1.12
- 5: C1-P2-C4-N5 -78°; P2-C4-N5-C6 -159°; C4-N5-C6-O7 -2°; N5-C6-C8-N9 -19°; C6-C8-N9-H23 -76°, 2.40